## Enthalpies of homolysis, computed (gas phase, 298.15 K, some bonds left out, ±0.5 kcal/mol)

### CS(=O)(=O)COCc1ccc(C#N)cc1

| bond | radicals formed | enthalpy of homolysis (kcal/mol) |
| --- | --- | --- |
| C-S | C[S](=O)=O + [CH2]OCc1ccc(C#N)cc1 | 68.0 |
| C-S | [CH3] (methyl radical) + N#Cc1ccc(COC[S](=O)=O)cc1 | 71.5 |
| C-O | CS(=O)(=O)C[O] + [CH2]c1ccc(C#N)cc1 | 75.1 |
| C-H | CS(=O)(=O)CO[CH]c1ccc(C#N)cc1 + [H] (hydrogen atom) | 86.2 |
| C-O | [CH2]S(C)(=O)=O + N#Cc1ccc(C[O])cc1 | 87.4 |
| C-H | CS(=O)(=O)[CH]OCc1ccc(C#N)cc1 + [H] (hydrogen atom) | 97.7 |
| C-C | [CH2]OCS(C)(=O)=O + N#Cc1cc[c]cc1 | 101.8 |
| C-H | [CH2]S(=O)(=O)COCc1ccc(C#N)cc1 + [H] (hydrogen atom) | 104.7 |
| C-H | CS(=O)(=O)COCc1[c]cc(C#N)cc1 + [H] (hydrogen atom) | 113.7 |
| C-H | CS(=O)(=O)COCc1c[c]c(C#N)cc1 + [H] (hydrogen atom) | 114.5 |
| C-C | CS(=O)(=O)COCc1cc[c]cc1 + [C]#N | 133.2 |

### CS(=O)(=O)COCc1ccccc1

| bond | radicals formed | enthalpy of homolysis (kcal/mol) |
| --- | --- | --- |
| C-S | C[S](=O)=O + [CH2]OCc1ccccc1 | 68.4 |
| C-S | [CH3] (methyl radical) + O=[S](=O)COCc1ccccc1 | 70.9 |
| C-O | CS(=O)(=O)C[O] + [CH2]c1ccccc1 (benzyl radical) | 76.6 |
| C-O | [CH2]S(C)(=O)=O + [O]Cc1ccccc1 | 87.9 |
| C-H | CS(=O)(=O)CO[CH]c1ccccc1 + [H] (hydrogen atom) | 88.3 |
| C-H | CS(=O)(=O)[CH]OCc1ccccc1 + [H] (hydrogen atom) | 97.1 |
| C-C | [CH2]OCS(C)(=O)=O + [c]1ccccc1 (phenyl radical) | 101.8 |
| C-H | [CH2]S(=O)(=O)COCc1ccccc1 + [H] (hydrogen atom) | 104.5 |
| C-H | CS(=O)(=O)COCc1cc[c]cc1 + [H] (hydrogen atom) | 112.8 |
| C-H | CS(=O)(=O)COCc1c[c]ccc1 + [H] (hydrogen atom) | 112.9 |
| C-H | CS(=O)(=O)COCc1[c]cccc1 + [H] (hydrogen atom) | 113.4 |

### CS(=O)COCS

| bond | radicals formed | enthalpy of homolysis (kcal/mol) |
| --- | --- | --- |
| C-S | C[S]=O + [CH2]OCS | 50.9 |
| C-S | [CH3] (methyl radical) + O=[S]COCS | 56.0 |
| C-S | [CH2]OCS(C)=O + [SH] (sulfanyl radical) | 74.2 |
| C-O | [CH2]S(C)=O + [O]CS | 84.8 |
| S-H | CS(=O)COC[S] + [H] (hydrogen atom) | 87.9 |
| C-H | CS(=O)CO[CH]S + [H] (hydrogen atom) | 96.2 |
| C-H | CS(=O)[CH]OCS + [H] (hydrogen atom) | 96.7 |
| C-H | [CH2]S(=O)COCS + [H] (hydrogen atom) | 101.7 |

### CSCOCBr

| bond | radicals formed | enthalpy of homolysis (kcal/mol) |
| --- | --- | --- |
| C-Br | [CH2]OCSC + [Br] (bromine atom) | 69.9 |
| C-S | C[S] + [CH2]OCBr | 73.1 |
| C-S | [CH3] (methyl radical) + [S]COCBr | 74.3 |
| C-O | [CH2]SC + [O]CBr | 79.8 |
| C-O | CSC[O] + [CH2]Br | 86.2 |
| C-H | CS[CH]OCBr + [H] (hydrogen atom) | 95.2 |
| C-H | [CH2]SCOCBr + [H] (hydrogen atom) | 97.4 |
| C-H | CSCO[CH]Br + [H] (hydrogen atom) | 98.1 |